Tautomers, computed (gas phase, 298.15 K, machine-learned potential, ±0.02 eV)

tautomer A: tautomer B, ΔH (A to B) (eV), ΔG (A to B) (eV), B at equilibrium (%)
- CC(=O)NCC(=O)C(O)=CS(C)(=O)=O: CC(=O)NCC(=O)C(=O)CS(C)(=O)=O, -0.097, -0.064, 92
- CC(O)=NC=C(O)C(=O)CS(C)(=O)=O: CC(=O)NCC(=O)C(=O)CS(C)(=O)=O, -0.487, -0.513, >99
- C=C(O)N=CC(O)C(O)=CS(C)(=O)=O: CC(=O)NCC(=O)C(=O)CS(C)(=O)=O, -1.364, -1.408, >99
- CC(=O)NC=C(O)C(=O)CS(C)(=O)=O: CC(=O)NCC(=O)C(=O)CS(C)(=O)=O, 0.148, 0.169, <1
- C=C(O)N=CC(O)C(O)=C[Si](C)(C)C: CC(=O)NCC(=O)C(=O)C[Si](C)(C)C, -1.704, -1.750, >99
- CC(=O)N=CC(O)C(=O)C[Si](C)(C)C: CC(=O)NCC(=O)C(=O)C[Si](C)(C)C, -0.647, -0.647, >99
- CC(=O)N=CC(O)=C(O)C[Si](C)(C)C: CC(=O)NCC(=O)C(=O)C[Si](C)(C)C, -0.605, -0.636, >99
- CC(=O)NC=C(O)C(O)=C[Si](C)(C)C: CC(=O)NCC(=O)C(=O)C[Si](C)(C)C, -0.557, -0.588, >99
- CC(=O)OCC(=O)C(O)=CB(O)O: CC(=O)OCC(=O)C(=O)CB(O)O, -0.067, -0.078, 95
- C=C(O)OCC(=O)C(=O)CB(O)O: CC(=O)OCC(=O)C(=O)CB(O)O, -1.226, -1.229, >99
- CC(=O)OC=C(O)C(=O)CB(O)O: CC(=O)OCC(=O)C(=O)CB(O)O, -0.236, -0.210, >99
- C=C(O)OCC(=O)C(O)=CB(O)O: CC(=O)OCC(=O)C(=O)CB(O)O, -1.365, -1.392, >99
- C=C(O)OC=C(O)C(=O)CC(=N)O: CC(=O)OCC(=O)C(=O)CC(N)=O, -1.844, -1.953, >99
- CC(=O)OC=C(O)C(O)=CC(N)=O: CC(=O)OCC(=O)C(=O)CC(N)=O, -0.085, -0.103, 98
- CC(=O)OCC(=O)C(=O)CC(=N)O: CC(=O)OCC(=O)C(=O)CC(N)=O, -0.566, -0.591, >99
- CC(=O)OC=C(O)C(=O)C=C(N)O: CC(=O)OCC(=O)C(=O)CC(N)=O, -0.411, -0.441, >99
- CC(C)(C)C=C(O)C(O)=CCO: CC(C)(C)CC(=O)C(=O)CCO, -0.806, -0.808, >99
- CC(C)(C)CC(=O)C(O)=CCO: CC(C)(C)CC(=O)C(=O)CCO, -0.197, -0.192, >99
- CC(C)(C)C=C(O)C(=O)CCO: CC(C)(C)CC(=O)C(=O)CCO, -0.094, -0.111, 99
- CC(C)(C)C=C(O)C(=O)COc1ccccc1: CC(C)(C)CC(=O)C(=O)COc1ccccc1, -0.131, -0.150, >99
- CC(C)(C)C=C(O)C(O)=COc1ccccc1: CC(C)(C)CC(=O)C(=O)COc1ccccc1, -0.579, -0.570, >99
- CC(C)(C)CC(=O)C(O)=COc1ccccc1: CC(C)(C)CC(=O)C(=O)COc1ccccc1, 0.017, 0.008, 42
- CC(C)(C)C=C(O)C(=O)Cc1ccc(Cl)cc1: CC(C)(C)CC(=O)C(=O)Cc1ccc(Cl)cc1, -0.179, -0.187, >99
- CC(C)(C)CC(=O)C(O)=Cc1ccc(Cl)cc1: CC(C)(C)CC(=O)C(=O)Cc1ccc(Cl)cc1, 0.009, -0.009, 59
- CC(C)(C)C=C(O)C(O)=Cc1ccc(Cl)cc1: CC(C)(C)CC(=O)C(=O)Cc1ccc(Cl)cc1, -0.712, -0.714, >99
- C=C(C)CC(O)C(=O)CS: CC(C)CC(=O)C(=O)CS, -0.482, -0.502, >99
- CC(C)=CC(O)C(O)=CS: CC(C)CC(=O)C(=O)CS, -0.795, -0.783, >99
- CC(C)C=C(O)C(O)=CS: CC(C)CC(=O)C(=O)CS, -0.662, -0.666, >99
- CC(C)C=C(O)C(O)C=S: CC(C)CC(=O)C(=O)CS, -0.917, -0.938, >99